**Electron affinities of radicals, calculated (gas phase, 298.15 K, machine-learned potential, ±0.02 eV)**

radical: anion; electron affinity (eV)
- CC(C)C1CCC(C[NH])C1: CC(C)C1CCC(C[NH-])C1; 0.861
- CC(C)C1CCC([NH])C1: CC(C)C1CCC([NH-])C1; 0.869
- CC1CC[C](C#N)C1: CC1CC[C-](C#N)C1; 1.126
- CC1CC[C](C(=O)O)C1: CC1CC[C-](C(=O)O)C1; 1.443
- CC1CC[C](C=O)C1: CC1CC[C-](C=O)C1; 1.482
- CC(C)C1CC[C](C=O)C1: CC(C)C1CC[C-](C=O)C1; 1.517
- CC(C)C1CC[C](S(C)(=O)=O)C1: CC(C)C1CC[C-](S(C)(=O)=O)C1; 1.709
- CC(C)C1CCC(C[O])C1: CC(C)C1CCC(C[O-])C1; 1.928
- [CH2]S(=O)(=O)C1CCC(C(C)C)C1: [CH2-]S(=O)(=O)C1CCC(C(C)C)C1; 2.265
- CC1CCC(C([O])=O)C1: CC1CCC(C(=O)[O-])C1; 3.371